# Conformers of Cl[N@]1C[C@@H]1[C@@H]1CO1 (calculated, gas phase, atoms numbered as in the SMILES, hydrogens last, from a machine-learned potential, ±0.1 kcal/mol)

conformer: shape; ΔE (kcal/mol)
1: C3-C4-C5-C6 71°; 0.00
2: C3-C4-C5-C6 -174°; 0.32
3: C3-C4-C5-C6 -53°; 5.58